Bond dissociation enthalpies (calculated, isolated molecules, 298.15 K, some bonds left out, from a machine-learned potential, ±0.02 eV):

N#CCC(=S)B(O)O

bond: radicals formed; bond dissociation enthalpy (eV)
C-C: [CH2]C#N + OB(O)[C]=S; 3.007
C-H: N#C[CH]C(=S)B(O)O + [H] (hydrogen atom); 3.427
C-C: [C]#N + [CH2]C(=S)B(O)O; 4.199
C-B: N#CC[C]=S + O[B]O; 4.327
O-H: N#CCC(=S)B([O])O + [H] (hydrogen atom); 4.925

C=CCC(C)=O

C-C: [CH2]C=C (allyl radical) + C[C]=O (acetyl radical); 2.960
C-H: C=C[CH]C(C)=O + [H] (hydrogen atom); 3.486
C-C: C=CC[C]=O + [CH3] (methyl radical); 3.650
C-C: [CH]=C (vinyl radical) + [CH2]C(C)=O; 4.083
C-H: [CH2]C(=O)CC=C + [H] (hydrogen atom); 4.169
C-H: C=[C]CC(C)=O + [H] (hydrogen atom); 4.686
C-H: [CH]=CCC(C)=O + [H] (hydrogen atom); 4.808

FC1CSc2nocc21

C-H: F[C]1CSc2nocc21 + [H] (hydrogen atom); 3.916
C-H: FC1[CH]Sc2nocc21 + [H] (hydrogen atom); 3.998
C-F: [F] (fluorine atom) + [CH]1CSc2nocc21; 4.316
C-H: FC1CSc2no[c]c21 + [H] (hydrogen atom); 5.128